**Calculated bonds broken and formed (gas phase, 298.15 K, bond dissociation enthalpies in kJ/mol, machine-learned potential, ±2 kJ/mol)**

CC#CC=C=CSC + Cl -> CCl + C#CC=C=CSC: ΔH 50 kJ/mol
  broken: C-C in CC#CC=C=CSC 515, Cl-H in Cl 431
  formed: C-Cl in CCl 350, C-H in C#CC=C=CSC 546